**Enthalpies of isomers, computed (gas phase, 298.15 K, machine-learned potential, ±0.01 eV)**

**C11H22O2**

| isomer | relative enthalpy (eV) |
| --- | --- |
| C[C@]1(CCO)CCCCC[C@@H]1CO | 0.000 |
| C[C@]1(CCO)CCCCC[C@H]1CO | 0.008 |

**C7H12N2O2**

| isomer | relative enthalpy (eV) |
| --- | --- |
| C=CCCC(=O)O/N=C/CN | 0.000 |
| C=CCCC(=O)O/N=C\CN | 0.065 |